# Electron affinities of radicals, computed (gas phase, 298.15 K, from a machine-learned potential, ±2 kJ/mol)

radical: anion | electron affinity (kJ/mol)
[CH2]C(=O)Nc1ccc(C(C)(C)C)c(CC)c1: [CH2-]C(=O)Nc1ccc(C(C)(C)C)c(CC)c1 | 183.9
C[Si](C)(C)[CH]C(=O)OCS: C[Si](C)(C)[CH-]C(=O)OCS | 236.7
C[Si](C)(C)CC(=O)OC[S]: C[Si](C)(C)CC(=O)OC[S-] | 242.1
CCc1cc([N]C(C)=O)ccc1C(C)(C)C: CCc1cc([N-]C(C)=O)ccc1C(C)(C)C | 252.5
O=C(O)[CH]C(=O)OO[N+](=O)[O-]: O=C(O)[CH-]C(=O)OO[N+](=O)[O-] | 369.7
[O]C(=O)CC(=O)OO[N+](=O)[O-]: O=C([O-])CC(=O)OO[N+](=O)[O-] | 413.2